## Vibrations of CP(C)[C@H]1CC[C@@H]2CCCC[C@H]2C1, C12H23P, calculated (gas phase, harmonic)

Harmonic vibrations (cm^-1): 46, 62, 117, 133, 163, 195, 210, 227, 230, 251, 279, 293, 335, 341, 355, 409, 447, 454, 498, 506, 564, 689, 726, 765, 777, 824, 826, 850, 863, 872, 874, 905, 914, 934, 943, 964, 991, 1014, 1022, 1056, 1073, 1078, 1100, 1120, 1125, 1136, 1169, 1173, 1208, 1219, 1263, 1276, 1286, 1300, 1309, 1315, 1321, 1329, 1340, 1344, 1368, 1373, 1378, 1384, 1386, 1390, 1404, 1405, 1466, 1471, 1476, 1482, 1485, 1486, 1490, 1492, 1495, 1499, 1507, 2965, 2976, 2978, 3003, 3005, 3009, 3010, 3015, 3017, 3020, 3021, 3022, 3057, 3057, 3063, 3063, 3073, 3074, 3078, 3109, 3109, 3129, 3130
Zero-point energy: 866.2 kJ/mol
Entropy at 298.15 K (vibrations below 60 cm^-1 counted as 60): 484.9 J/(mol K)
Rotational constants (GHz): 1.588, 0.355, 0.305